Tautomeric equilibria (computed, gas phase, 298.15 K, ±0.015 eV)

| tautomer A | tautomer B | ΔH (A to B) (eV) | ΔG (A to B) (eV) |
| --- | --- | --- | --- |
| OC=CC#CCCl | O=CCC#CCCl | -0.042 | -0.072 |
| [O-][N+](O)=CC#CCO | O=[N+]([O-])CC#CCO | -0.297 | -0.301 |